Computed tautomeric equilibria (isolated molecules, 298.15 K, ±0.4 kcal/mol)

tautomer A: tautomer B; ΔH (A to B) (kcal/mol); ΔG (A to B) (kcal/mol)
- CC=C(O)C=CC1CC1: CCC(=O)C=CC1CC1; -9.7; -9.3
- CCC(O)=CC=C1CC1: CCC(=O)C=CC1CC1; -18.4; -18.0
- CC=C(O)CC=C1CC1: CCC(=O)C=CC1CC1; -21.9; -21.6
- CCC(=O)CC=C1CC1: CCC(=O)C=CC1CC1; -11.9; -11.3